## Enthalpies of isomers, computed (isolated molecules, 298.15 K, machine-learned potential, ±0.3 kcal/mol)

### C7H8F6N2O4

isomer	ΔH relative to the lowest isomer listed (kcal/mol)
O=C(OCOC(F)(F)F)[C@H]1[C@H](F)CN1C(F)(F)NO	0.0
O=C(OCOC(F)(F)F)[C@H]1[C@@H](F)CN1C(F)(F)NO	4.3

### C9H14O4

isomer	ΔH relative to the lowest isomer listed (kcal/mol)
C=C[C@H](COC)OC(=O)C[C@H]1CO1	0.0
C=C[C@H](COC)OC(=O)C[C@@H]1CO1	0.0